**Conformers (calculated, isolated molecules, atoms numbered as in the SMILES, hydrogens last, ±0.004 eV)**

CP(C)NC(=O)Nc1ccc(N)cc1:

conformer: shape | energy above the lowest (eV)
1: C1-P2-N4-C5 130°; P2-N4-C5-O6 179°; N4-C5-N7-C8 179°; C5-N7-C8-C9 -1°; C10-C11-N12-H25 154° | 0.000
2: C1-P2-N4-C5 -51°; P2-N4-C5-O6 1°; N4-C5-N7-C8 -7°; C5-N7-C8-C9 -107°; C10-C11-N12-H25 -157° | 0.021
3: C1-P2-N4-C5 -53°; P2-N4-C5-O6 1°; N4-C5-N7-C8 -179°; C5-N7-C8-C9 -14°; C10-C11-N12-H25 155° | 0.069

CS(=O)(=O)NC(=O)NBr:

1: C1-S2-N5-C6 -73°; S2-N5-C6-O7 170°; N5-C6-N8-Br9 -168°; hydrogen bond N8-H···O3 2.00 Å | 0.000
2: C1-S2-N5-C6 -66°; S2-N5-C6-O7 14°; N5-C6-N8-Br9 34° | 0.088
3: C1-S2-N5-C6 -63°; S2-N5-C6-O7 13°; N5-C6-N8-Br9 172° | 0.170
4: C1-S2-N5-C6 -121°; S2-N5-C6-O7 -136°; N5-C6-N8-Br9 43° | 0.296
5: C1-S2-N5-C6 48°; S2-N5-C6-O7 -131°; N5-C6-N8-Br9 57° | 0.302